Conformers of NC[C@H]1CN1c1ccc(F)cc1 (computed, gas phase, atoms numbered as in the SMILES, hydrogens last, machine-learned potential, ±0.4 kJ/mol)

| conformer | shape | ΔE (kJ/mol) |
| --- | --- | --- |
| 1 | H13-N1-C2-C3 -176°; N1-C2-C3-C4 -142°; C4-N5-C6-C7 -125° | 0.0 |
| 2 | H13-N1-C2-C3 57°; N1-C2-C3-C4 -144°; C4-N5-C6-C7 57° | 3.3 |
| 3 | H13-N1-C2-C3 -66°; N1-C2-C3-C4 91°; C4-N5-C6-C7 -127° | 6.7 |
| 4 | H13-N1-C2-C3 62°; N1-C2-C3-C4 86°; C4-N5-C6-C7 -131° | 7.1 |
| 5 | H13-N1-C2-C3 -74°; N1-C2-C3-C4 -156°; C4-N5-C6-C7 -135° | 8.3 |